Conformers, computed (gas phase, atoms numbered as in the SMILES, hydrogens last, machine-learned potential, ±0.1 kcal/mol)

C#CC[C@@H]1O[C@@H]1C=O:

conformer,shape,relative energy (kcal/mol)
1,C2-C3-C4-O5 157°; O5-C6-C7-O8 156°,0.00
2,C2-C3-C4-O5 -84°; O5-C6-C7-O8 163°,0.49

C#CC[C@@H]1O[C@H]1C=O:

conformer,shape,relative energy (kcal/mol)
1,C2-C3-C4-O5 162°; O5-C6-C7-O8 -153°,0.00
2,C2-C3-C4-O5 47°; O5-C6-C7-O8 -156°,0.36
3,C2-C3-C4-O5 -83°; O5-C6-C7-O8 -155°,0.54

C#CC[C@@H]1O[C@@H]1CC=C:

conformer,shape,relative energy (kcal/mol)
1,C2-C3-C4-O5 163°; O5-C6-C7-C8 -158°; C6-C7-C8-C9 -115°,0.00
2,C2-C3-C4-O5 158°; O5-C6-C7-C8 74°; C6-C7-C8-C9 120°,0.38
3,C2-C3-C4-O5 172°; O5-C6-C7-C8 -161°; C6-C7-C8-C9 12°,0.61
4,C2-C3-C4-O5 158°; O5-C6-C7-C8 80°; C6-C7-C8-C9 -118°,0.94

C#CC[C@@H]1O[C@H]1CO:

conformer,shape,relative energy (kcal/mol)
1,C2-C3-C4-O5 162°; O5-C6-C7-O8 40°; C6-C7-O8-H16 -49°,0.00
2,C2-C3-C4-O5 -82°; O5-C6-C7-O8 40°; C6-C7-O8-H16 -50°,0.63
3,C2-C3-C4-O5 162°; O5-C6-C7-O8 -73°; C6-C7-O8-H16 58°,0.67
4,C2-C3-C4-O5 -83°; O5-C6-C7-O8 -73°; C6-C7-O8-H16 59°,1.42
5,C2-C3-C4-O5 163°; O5-C6-C7-O8 164°; C6-C7-O8-H16 -59°,1.81

C#CC[C@@H]1O[C@@H]1COC:

conformer,shape,relative energy (kcal/mol)
1,C2-C3-C4-O5 156°; O5-C6-C7-O8 91°; C6-C7-O8-C9 -69°,0.00
2,C2-C3-C4-O5 169°; O5-C6-C7-O8 -178°; C6-C7-O8-C9 72°,0.33
3,C2-C3-C4-O5 158°; O5-C6-C7-O8 91°; C6-C7-O8-C9 -180°,0.43
4,C2-C3-C4-O5 167°; O5-C6-C7-O8 -166°; C6-C7-O8-C9 -177°,0.65
5,C2-C3-C4-O5 -88°; O5-C6-C7-O8 -143°; C6-C7-O8-C9 -176°,0.93

C#CC[C@@H]1O[C@@H]1Cl:

conformer,shape,relative energy (kcal/mol)
1,C2-C3-C4-O5 166°,0.00
2,C2-C3-C4-O5 -85°,0.59